**Computed conformers of O=C(CS)OO[N+](=O)[O-] (gas phase, atoms numbered as in the SMILES, hydrogens last, machine-learned potential, ±0.1 kcal/mol)**

conformer  shape                                                                                    relative energy (kcal/mol)
1          O1-C2-C3-S4 -39°; C2-C3-S4-H12 50°; O1-C2-O5-O6 1°; C2-O5-O6-N7 -80°; O5-O6-N7-O8 -178°  0.00
2          O1-C2-C3-S4 -45°; C2-C3-S4-H12 52°; O1-C2-O5-O6 -5°; C2-O5-O6-N7 82°; O5-O6-N7-O8 0°     0.13
3          O1-C2-C3-S4 89°; C2-C3-S4-H12 66°; O1-C2-O5-O6 1°; C2-O5-O6-N7 -82°; O5-O6-N7-O8 179°    0.16
4          O1-C2-C3-S4 99°; C2-C3-S4-H12 71°; O1-C2-O5-O6 -6°; C2-O5-O6-N7 82°; O5-O6-N7-O8 0°      0.22
5          O1-C2-C3-S4 9°; C2-C3-S4-H12 177°; O1-C2-O5-O6 -3°; C2-O5-O6-N7 81°; O5-O6-N7-O8 0°      1.52

12
O=C(CS)OO[N+](=O)[O-] conformer 1, 0.00 kcal/mol
O 0.490 -0.494 1.145
C -0.037 -0.433 0.083
C -1.466 -0.749 -0.266
S -2.090 -2.186 0.628
O 0.586 0.023 -1.070
O 1.923 0.374 -0.804
N 1.945 1.734 -0.188
O 3.069 2.058 0.013
O 0.894 2.256 -0.003
H -1.558 -0.959 -1.329
H -2.056 0.140 -0.045
H -1.699 -1.763 1.835

12
O=C(CS)OO[N+](=O)[O-] conformer 2, 0.13 kcal/mol
O -0.628 1.115 0.466
C -0.492 -0.028 0.174
C -0.586 -1.230 1.074
S 0.309 -0.983 2.622
O -0.232 -0.475 -1.113
O -0.265 0.597 -2.023
N 1.059 1.296 -1.983
O 1.868 0.864 -1.232
O 1.049 2.196 -2.758
H -0.154 -2.101 0.587
H -1.641 -1.427 1.258
H -0.285 0.176 2.927

12
O=C(CS)OO[N+](=O)[O-] conformer 3, 0.16 kcal/mol
O 0.078 0.905 1.461
C -0.507 0.380 0.571
C -1.457 0.993 -0.416
S -0.558 1.602 -1.869
O -0.377 -0.969 0.248
O 0.506 -1.603 1.135
N 1.906 -1.332 0.687
O 2.668 -1.852 1.435
O 2.035 -0.679 -0.296
H -2.231 0.289 -0.707
H -1.904 1.865 0.051
H -0.159 0.401 -2.301

12
O=C(CS)OO[N+](=O)[O-] conformer 4, 0.22 kcal/mol
O 0.818 -0.022 1.399
C -0.056 0.022 0.597
C -1.521 -0.235 0.797
S -2.435 1.321 0.989
O 0.138 0.341 -0.744
O 1.470 0.723 -0.970
N 2.298 -0.512 -1.128
O 1.732 -1.551 -1.046
O 3.429 -0.205 -1.322
H -1.635 -0.777 1.731
H -1.929 -0.820 -0.022
H -2.308 1.714 -0.283